Reaction enthalpies from bond strengths, calculated (gas phase, 298.15 K, bond dissociation enthalpies in kJ/mol, from a machine-learned potential, ±2 kJ/mol)

C=C(C)COCCC + hydrogen bromide, Br -> bromomethane, CBr + C=C(C)COCC: ΔH 21.5 kJ/mol
  broken: C-C in C=C(C)COCCC 379.0, Br-H in hydrogen bromide, Br 364.7
  formed: C-Br in bromomethane, CBr 293.5, C-H in C=C(C)COCC 428.7

C=C(C)COCP(C)C + ammonia, N -> C=C(C)COCN + CPC: ΔH 34.0 kJ/mol
  broken: C-P in C=C(C)COCP(C)C 287.8, N-H in ammonia, N 448.6
  formed: C-N in C=C(C)COCN 367.1, P-H in CPC 335.3

C=CCOCC + ammonia, N -> methylamine, CN + C=CCOC: ΔH 59.3 kJ/mol
  broken: C-C in C=CCOCC 366.0, N-H in ammonia, N 448.6
  formed: C-N in methylamine, CN 352.4, C-H in C=CCOC 402.9

C=CCOCC(=O)OC + water, O -> COC(=O)O + C=CCOC: ΔH -5.6 kJ/mol
  broken: C-C in C=CCOCC(=O)OC 369.2, O-H in water, O 496.4
  formed: C-O in COC(=O)O 468.3, C-H in C=CCOC 402.9

C=CCOCC(N)=O + hydrogen chloride, Cl -> C=CCCl + NC(=O)CO: ΔH -7.2 kJ/mol
  broken: C-O in C=CCOCC(N)=O 294.3, Cl-H in hydrogen chloride, Cl 431.1
  formed: C-Cl in C=CCCl 290.4, O-H in NC(=O)CO 442.2